## Computed bonds broken and formed (isolated molecules, 298.15 K, bond dissociation enthalpies in kJ/mol, ±3 kJ/mol)

C=Cc1c[nH]c2cc(OC(C)=O)ccc12 + hydrogen sulfide, S → CC(=O)OS + C=Cc1c[nH]c2ccccc12
Broken: O-C in C=Cc1c[nH]c2cc(OC(C)=O)ccc12 418.5, S-H in hydrogen sulfide, S 380.5
Formed: O-S in CC(=O)OS 255.4, C-H in C=Cc1c[nH]c2ccccc12 472.8
ΔH = 799.0 - 728.2 = 70.8 kJ/mol